Heats of reaction, computed (isolated molecules, 298.15 K, ±0.04 eV):

reaction	type	ΔH (eV)	Gibbs energy of reaction (eV)	log10 K
CN(C)c1ccc(C(=O)O)o1 + methane, C → Cc1ccc(N(C)C)o1 + formic acid, O=CO	exchange of groups with methane	0.390	0.305	-5.2
CN(C)c1ccc(C(=O)O)o1 → 2-dimethylaminofuran, CN(C)c1ccco1 + carbon dioxide, O=C=O	loss of carbon dioxide	-0.116	-0.566	9.6
CN(C)c1ccc(C(=O)O)o1 + methylamine, CN → CNC(=O)c1ccc(N(C)C)o1 + water, O	condensation of the acid with methylamine	-0.326	-0.303	5.1
CN(C)c1ccc(C(=O)O)o1 + nitric acid, O[N+](=O)[O-] → CN(C)c1oc(C(=O)O)cc1[N+](=O)[O-] + water, O	nitration of the aromatic ring with nitric acid	-1.131	-1.074	18.2
CN(C)c1ccc(C(=O)O)o1 + methanol, CO → COC(=O)c1ccc(N(C)C)o1 + water, O	esterification with methanol	-0.199	-0.150	2.5
CN(C)c1ccc(C(=O)O)o1 + chlorine, ClCl → CN(CCl)c1ccc(C(=O)O)o1 + hydrogen chloride, Cl	chlorination of a saturated carbon	-1.380	-1.338	22.6
CN(C)c1ccc(C(=O)O)o1 + nitric acid, O[N+](=O)[O-] → CN(C)c1cc([N+](=O)[O-])c(C(=O)O)o1 + water, O	nitration of the aromatic ring with nitric acid	-1.039	-0.957	16.2
CN(C)c1ccc(C(=O)O)o1 + chlorine, ClCl → CN(C)c1oc(C(=O)O)cc1Cl + hydrogen chloride, Cl	chlorination of the aromatic ring	-1.029	-1.006	17.0
C=Cc1cccc(C(=O)OCc2ccccc2)c1 + methane, C → C=Cc1cccc(C(=O)OC)c1 + toluene, Cc1ccccc1	exchange of groups with methane	0.178	0.007	-0.1
C=Cc1cccc(C(=O)OCc2ccccc2)c1 + nitric acid, O[N+](=O)[O-] → C=Cc1cc(C(=O)OCc2ccccc2)cc([N+](=O)[O-])c1 + water, O	nitration of the aromatic ring with nitric acid	-1.296	-1.224	20.7
C=Cc1cccc(C(=O)OCc2ccccc2)c1 + chlorine, ClCl → C=Cc1cccc(C(=O)OC(Cl)c2ccccc2)c1 + hydrogen chloride, Cl	chlorination of a saturated carbon	-1.270	-1.252	21.2
C=Cc1cccc(C(=O)OCc2ccccc2)c1 + chlorine, ClCl → C=Cc1cc(C(=O)OCc2ccccc2)ccc1Cl + hydrogen chloride, Cl	chlorination of the aromatic ring	-1.247	-1.211	20.5
C=Cc1cccc(C(=O)OCc2ccccc2)c1 + nitric acid, O[N+](=O)[O-] → C=Cc1ccc([N+](=O)[O-])c(C(=O)OCc2ccccc2)c1 + water, O	nitration of the aromatic ring with nitric acid	-1.063	-1.003	16.9
C=Cc1cccc(C(=O)OCc2ccccc2)c1 + hydrogen bromide, Br → CC(Br)c1cccc(C(=O)OCc2ccccc2)c1	addition of hydrogen bromide to the C=C bond	-0.708	-0.219	3.7
C=Cc1cccc(C(=O)OCc2ccccc2)c1 + hydrogen bromide, Br → O=C(OCc1ccccc1)c1cccc(CCBr)c1	addition of hydrogen bromide to the C=C bond	-0.653	-0.178	3.0
C=Cc1cccc(C(=O)OCc2ccccc2)c1 + methane, C → ethylene, C=C + Cc1cccc(C(=O)OCc2ccccc2)c1	exchange of groups with methane	0.295	0.229	-3.9